## Conformers (calculated, isolated molecules, atoms numbered as in the SMILES, hydrogens last, ±0.004 eV)

### COC(=O)COC(=O)CNC(C)=O

conformer: shape, relative energy (eV)
1: C1-O2-C3-O4 0°; O2-C3-C5-O6 178°; C3-C5-O6-C7 -73°; C5-O6-C7-O8 -7°; O6-C7-C9-N10 177°, 0.000
2: C1-O2-C3-O4 -1°; O2-C3-C5-O6 -178°; C3-C5-O6-C7 73°; C5-O6-C7-O8 6°; O6-C7-C9-N10 -170°, 0.015
3: C1-O2-C3-O4 0°; O2-C3-C5-O6 -177°; C3-C5-O6-C7 73°; C5-O6-C7-O8 6°; O6-C7-C9-N10 -170°, 0.020
4: C1-O2-C3-O4 -3°; O2-C3-C5-O6 -13°; C3-C5-O6-C7 -70°; C5-O6-C7-O8 -2°; O6-C7-C9-N10 178°, 0.034

### COC(=O)COC(=O)COO

1: C1-O2-C3-O4 0°; O2-C3-C5-O6 180°; C3-C5-O6-C7 -83°; C5-O6-C7-O8 -12°; O6-C7-C9-O10 -42°; hydrogen bond O11-H···O4 2.00 Å, 0.000
2: C1-O2-C3-O4 -3°; O2-C3-C5-O6 -12°; C3-C5-O6-C7 -77°; C5-O6-C7-O8 -6°; O6-C7-C9-O10 -27°, 0.087
3: C1-O2-C3-O4 -1°; O2-C3-C5-O6 -176°; C3-C5-O6-C7 72°; C5-O6-C7-O8 5°; O6-C7-C9-O10 -8°, 0.093
4: C1-O2-C3-O4 -1°; O2-C3-C5-O6 -21°; C3-C5-O6-C7 168°; C5-O6-C7-O8 -1°; O6-C7-C9-O10 172°; hydrogen bond O11-H···O8 2.15 Å, 0.125

### COC(=O)COC(=O)COP(=O)(O)O

1: C1-O2-C3-O4 1°; O2-C3-C5-O6 -173°; C3-C5-O6-C7 -159°; C5-O6-C7-O8 -9°; O6-C7-C9-O10 -10°; hydrogen bond O14-H···O4 1.78 Å, 0.000
2: C1-O2-C3-O4 0°; O2-C3-C5-O6 180°; C3-C5-O6-C7 -75°; C5-O6-C7-O8 -5°; O6-C7-C9-O10 -178°; hydrogen bond O14-H···O8 1.95 Å, 0.064
3: C1-O2-C3-O4 -1°; O2-C3-C5-O6 3°; C3-C5-O6-C7 -176°; C5-O6-C7-O8 -3°; O6-C7-C9-O10 9°, 0.108
4: C1-O2-C3-O4 0°; O2-C3-C5-O6 176°; C3-C5-O6-C7 179°; C5-O6-C7-O8 -2°; O6-C7-C9-O10 173°; hydrogen bond O13-H···O8 1.95 Å, 0.163
5: C1-O2-C3-O4 -2°; O2-C3-C5-O6 -12°; C3-C5-O6-C7 -83°; C5-O6-C7-O8 -1°; O6-C7-C9-O10 -13°, 0.202